Proton affinities, calculated (isolated molecules, 298.15 K, machine-learned potential, ±0.02 eV):

**O=[N+]([O-])N1C=CNC=C1**

ion formed,atom,proton affinity (eV)
O=[N+]([O-])N1C=C[NH2+]C=C1,N,8.648

**CC(=O)c1cc2ccc(S)cc2o1**

ion formed,atom,proton affinity (eV)
CC(=[OH+])c1cc2ccc(S)cc2o1,O,9.252
CC(=O)c1cc2ccc([SH2+])cc2o1,S,8.119

**NC(=O)c1ccnc(Cl)n1**

ion formed,atom,proton affinity (eV)
NC(=O)c1ccnc(Cl)[nH+]1,N,8.947
NC(=O)c1cc[nH+]c(Cl)n1,N,8.917
NC(=[OH+])c1ccnc(Cl)n1,O,8.790

**C#CC(NC(=O)c1ccccc1)S(C)(=O)=O**

ion formed,atom,proton affinity (eV)
C#CC(NC(=[OH+])c1ccccc1)S(C)(=O)=O,O,9.214